## Computed vibrations (isolated molecules, harmonic)

### N=C(CS)C1CCC1, C6H11NS

Frequencies (harmonic, cm-1): 33, 72, 142, 175, 192, 261, 313, 407, 500, 584, 650, 715, 755, 796, 820, 900, 922, 941, 943, 968, 1016, 1033, 1064, 1126, 1144, 1202, 1207, 1248, 1260, 1263, 1270, 1277, 1288, 1326, 1422, 1470, 1484, 1492, 1518, 1690, 2702, 3054, 3056, 3067, 3070, 3074, 3120, 3123, 3138, 3147, 3438
Zero-point energy: 101.3 kcal/mol
Entropy at 298.15 K (vibrations below 60 cm^-1 counted as 60): 390.5 J/(mol K)
Rotational constants (GHz): 3.065, 0.982, 0.851

### CC[C@@H](O)CC(C)C, C7H16O

Frequencies (harmonic, cm-1): 48, 82, 124, 134, 228, 240, 249, 276, 288, 311, 355, 412, 440, 481, 542, 779, 828, 854, 908, 931, 967, 977, 987, 1038, 1072, 1106, 1120, 1170, 1191, 1206, 1241, 1288, 1302, 1322, 1344, 1380, 1389, 1400, 1409, 1417, 1421, 1447, 1473, 1485, 1495, 1501, 1507, 1511, 1519, 1520, 2988, 3014, 3023, 3025, 3031, 3035, 3052, 3066, 3078, 3093, 3101, 3104, 3108, 3115, 3117, 3850
Zero-point energy: 139.4 kcal/mol
Entropy at 298.15 K (vibrations below 60 cm^-1 counted as 60): 415.2 J/(mol K)
Rotational constants (GHz): 4.129, 0.928, 0.892

### Cc1nnc(N[C@@H](O)C[C@@H]2COc3ccccc32)[nH]1, C13H16N4O2

Frequencies (harmonic, cm-1): 28, 29, 43, 64, 90, 103, 130, 141, 185, 199, 211, 265, 286, 309, 358, 380, 408, 439, 455, 484, 506, 546, 570, 591, 625, 630, 668, 676, 686, 708, 746, 750, 764, 806, 823, 863, 870, 894, 914, 949, 988, 992, 998, 1006, 1033, 1035, 1044, 1072, 1078, 1106, 1115, 1122, 1128, 1140, 1167, 1187, 1214, 1223, 1227, 1266, 1274, 1299, 1324, 1334, 1357, 1366, 1392, 1393, 1408, 1427, 1431, 1476, 1492, 1494, 1498, 1502, 1512, 1525, 1533, 1604, 1624, 1645, 1660, 3030, 3048, 3049, 3051, 3087, 3106, 3115, 3127, 3162, 3178, 3188, 3205, 3214, 3536, 3670, 3697
Zero-point energy: 180.6 kcal/mol
Entropy at 298.15 K (vibrations below 60 cm^-1 counted as 60): 548.6 J/(mol K)
Rotational constants (GHz): 1.308, 0.132, 0.130